# Bond strengths of CC(O)N=[N+]=[N-], calculated (isolated molecules, 298.15 K, from a machine-learned potential, ±0.4 kcal/mol)

bond	radicals formed	bond dissociation enthalpy (kcal/mol)
C-N	C[CH]O + [N]=[N+]=[N-]	73.6
C-C	methyl radical, [CH3] + [N-]=[N+]=N[CH]O	85.1
C-O	C[CH]N=[N+]=[N-] + hydroxyl radical, [OH]	90.7
C-H	C[C](O)N=[N+]=[N-] + hydrogen atom, [H]	91.7
C-H	[CH2]C(O)N=[N+]=[N-] + hydrogen atom, [H]	103.2
O-H	CC([O])N=[N+]=[N-] + hydrogen atom, [H]	106.6